# Electron affinities of radicals (calculated, gas phase, 298.15 K, from a machine-learned potential, ±0.02 eV)

| radical | anion | electron affinity (eV) |
| --- | --- | --- |
| C#CC(C=C[CH]C(C)=O)OC=C | C#CC(C=C[CH-]C(C)=O)OC=C | 2.069 |
| C#CC(C=CCC([CH2])=O)OC=C | C#CC(C=CCC([CH2-])=O)OC=C | 2.194 |
| C#CC(C=CC([CH2])=O)OC=C | C#CC(C=CC([CH2-])=O)OC=C | 2.300 |
| [C]#CC(C=CCC(C)=O)OC=C | [C-]#CC(C=CCC(C)=O)OC=C | 3.471 |
| [C]#CC(C=CC(C)=O)OC=C | [C-]#CC(C=CC(C)=O)OC=C | 3.650 |